Reaction thermochemistry, calculated (gas phase, 298.15 K, machine-learned potential, ±4 kJ/mol):

| reaction | type | heat of reaction (kJ/mol) |
| --- | --- | --- |
| CS(=O)(=O)c1ccc2cc([N+](=O)[O-])oc2c1 + nitric acid (O[N+](=O)[O-]) = CS(=O)(=O)c1ccc2c([N+](=O)[O-])c([N+](=O)[O-])oc2c1 + water (O) | nitration of the aromatic ring with nitric acid | -66.2 |
| CS(=O)(=O)c1ccc2ccoc2c1 + nitric acid (O[N+](=O)[O-]) = CS(=O)(=O)c1ccc2ccoc2c1[N+](=O)[O-] + water (O) | nitration of the aromatic ring with nitric acid | -80.6 |
| CSc1cc2ccc(C(C)C)cc2o1 + chlorine (ClCl) = CSc1cc2ccc(C(C)C)c(Cl)c2o1 + hydrogen chloride (Cl) | chlorination of the aromatic ring | -114.9 |
| CSc1cc2ccc(C(F)(F)F)cc2o1 + methane (C) = CSc1cc2ccc(C)cc2o1 + fluoroform (FC(F)F) | exchange of groups with methane | 23.1 |